**Proton affinities (computed, gas phase, 298.15 K, ±2 kJ/mol)**

C=CCCC(C=O)c1ccc(N)cc1:

ion formed,atom,proton affinity (kJ/mol)
C=CCCC(C=O)c1ccc([NH3+])cc1,N,876.5

C=CC(Cl)N=C=O:

ion formed,atom,proton affinity (kJ/mol)
C=CC(Cl)[NH+]=C=O,N,760.5
C=CC(Cl)N=C=[OH+],O,690.6

C=CC=C(B(O)O)C1CC1:

ion formed,atom,proton affinity (kJ/mol)
C=CC=C(B(O)[OH2+])C1CC1,O,798.7

CN(C)c1ccc([N+](=O)[O-])[nH]1:

ion formed,atom,proton affinity (kJ/mol)
C[NH+](C)c1ccc([N+](=O)[O-])[nH]1,N,868.9

CSc1snnc1Br:

ion formed,atom,proton affinity (kJ/mol)
CSc1sn[nH+]c1Br,N,879.6
CSc1s[nH+]nc1Br,N,846.2
C[SH+]c1snnc1Br,S,765.9

CC(C)C1CC(c2ccccc2)CO1:

ion formed,atom,proton affinity (kJ/mol)
CC(C)C1CC(c2ccccc2)C[OH+]1,O,854.9

OOCC(F)F:

ion formed,atom,proton affinity (kJ/mol)
[OH2+]OCC(F)F,O,706.2
O[OH+]CC(F)F,O,701.4